# Isomers, computed (gas phase, 298.15 K)

## C16H19N (±0.03 eV)

{"isomer": "NCc1cccc(CCCc2ccccc2)c1", "enthalpy_above_the_lowest_of_these_ev": 0.000}
{"isomer": "NCCCc1cccc(Cc2ccccc2)c1", "enthalpy_above_the_lowest_of_these_ev": 0.001}
{"isomer": "CC(C)(C)[C@@H](c1ccccc1)c1ccncc1", "enthalpy_above_the_lowest_of_these_ev": 0.095}
{"isomer": "CN(C)c1cccc(CCc2ccccc2)c1", "enthalpy_above_the_lowest_of_these_ev": 0.327}
{"isomer": "CN(C)CCc1cccc(-c2ccccc2)c1", "enthalpy_above_the_lowest_of_these_ev": 0.394}
{"isomer": "CN(C)[C@@H](Cc1ccccc1)c1ccccc1", "enthalpy_above_the_lowest_of_these_ev": 0.477}

## C8H14O4 (±0.01 eV)

{"isomer": "COC1(OC)C[C@@H]2OC[C@@H]2CO1", "enthalpy_above_the_lowest_of_these_ev": 0.000}
{"isomer": "COC1(OC)C[C@@H]2OC[C@H]2CO1", "enthalpy_above_the_lowest_of_these_ev": 0.631}

## C12H13N3O5 (±0.013 eV)

{"isomer": "CC(=O)c1ccc(CC=O)cc1/C(=N\\O)N(O)C(N)=O", "enthalpy_above_the_lowest_of_these_ev": 0.000}
{"isomer": "CC(=O)c1ccc(CC=O)cc1/C(=N/O)N(O)C(N)=O", "enthalpy_above_the_lowest_of_these_ev": 0.025}